Tautomeric equilibria, calculated (gas phase, 298.15 K, ±0.5 kcal/mol)

tautomer A: tautomer B, ΔH (A to B) (kcal/mol), ΔG (A to B) (kcal/mol), B at equilibrium (%)
OC(O)=C(O)OCC(F)(F)F: O=C(OCC(F)(F)F)C(O)O, -27.3, -27.6, >99
O=C(O)C(O)OCC(F)(F)F: O=C(OCC(F)(F)F)C(O)O, 1.1, 0.8, 21
OC(=C1CC1)C(O)OCC1CC1: O=C(OCC1CC1)C(O)C1CC1, -37.1, -36.4, >99
O=C(C1CC1)C(O)OCC1CC1: O=C(OCC1CC1)C(O)C1CC1, -11.7, -11.2, >99
OC(OCC1CC1)=C(O)C1CC1: O=C(OCC1CC1)C(O)C1CC1, -26.8, -26.3, >99
O=C(CO)C(O)OCC1CC1: O=C(OCC1CC1)C(O)CO, -15.8, -15.0, >99
OCC(O)=C(O)OCC1CC1: O=C(OCC1CC1)C(O)CO, -26.9, -26.5, >99
OC=C(O)C(O)OCC1CC1: O=C(OCC1CC1)C(O)CO, -25.1, -24.7, >99
O=CC(O)C(O)OCC1CC1: O=C(OCC1CC1)C(O)CO, -17.6, -17.2, >99
OC(=Cc1ccccc1)C(O)OCC1CC1: O=C(OCC1CC1)C(O)Cc1ccccc1, -22.3, -22.1, >99
O=C(Cc1ccccc1)C(O)OCC1CC1: O=C(OCC1CC1)C(O)Cc1ccccc1, -15.5, -15.1, >99
OC(Cc1ccccc1)=C(O)OCC1CC1: O=C(OCC1CC1)C(O)Cc1ccccc1, -26.0, -25.8, >99
OC(Cl)=C(O)OCC1CC1: O=C(OCC1CC1)C(O)Cl, -29.9, -29.7, >99
O=C(Cl)C(O)OCC1CC1: O=C(OCC1CC1)C(O)Cl, -11.5, -10.8, >99
O=C(F)C(O)OCC1CC1: O=C(OCC1CC1)C(O)F, -7.7, -7.1, >99
OC(F)=C(O)OCC1CC1: O=C(OCC1CC1)C(O)F, -33.6, -33.2, >99
O=C(O)C(O)OCC1CC1: O=C(OCC1CC1)C(O)O, -1.1, -1.4, 91
OC(O)=C(O)OCC1CC1: O=C(OCC1CC1)C(O)O, -29.2, -28.9, >99
O=C(C(O)OCC1CC1)[N+](=O)[O-]: O=C(OCC1CC1)C(O)[N+](=O)[O-], -19.6, -19.3, >99
O=[N+]([O-])C(O)=C(O)OCC1CC1: O=C(OCC1CC1)C(O)[N+](=O)[O-], -14.8, -15.8, >99
O=C(OCC1CC1)C(O)=[N+]([O-])O: O=C(OCC1CC1)C(O)[N+](=O)[O-], -7.0, -7.7, >99
OCCOC(O)=C(O)Br: O=C(OCCO)C(O)Br, -30.1, -30.4, >99
O=C(Br)C(O)OCCO: O=C(OCCO)C(O)Br, -11.2, -11.4, >99
OCCOC(O)=C(O)C1CC1: O=C(OCCO)C(O)C1CC1, -26.7, -26.2, >99
OCCOC(O)C(O)=C1CC1: O=C(OCCO)C(O)C1CC1, -34.1, -33.2, >99
O=C(C1CC1)C(O)OCCO: O=C(OCCO)C(O)C1CC1, -10.0, -9.4, >99
O=C(Cl)C(O)OCCO: O=C(OCCO)C(O)Cl, -11.1, -10.4, >99
OCCOC(O)=C(O)Cl: O=C(OCCO)C(O)Cl, -29.2, -29.4, >99
OCCOC(O)=C(O)O: O=C(OCCO)C(O)O, -28.0, -28.4, >99
O=C(O)C(O)OCCO: O=C(OCCO)C(O)O, 0.5, 0.3, 36